# Calculated electron affinities of radicals (isolated molecules, 298.15 K, from a machine-learned potential, ±0.5 kcal/mol)

radical: anion; electron affinity (kcal/mol)
CCC1OCCCC1[NH]: CCC1OCCCC1[NH-]; 24.1